Conformers (computed, isolated molecules, atoms numbered as in the SMILES, hydrogens last, ±0.004 eV)

**CN(C)[C@@H]1C[C@@H]1C[C@H]1CCC[C@H]1C(C)(C)C**

conformer,shape,relative energy (eV)
1,C1-N2-C4-C5 155°; C5-C6-C7-C8 72°; C6-C7-C8-C9 63°; C11-C12-C13-C14 -72°,0.000
2,C1-N2-C4-C5 160°; C5-C6-C7-C8 162°; C6-C7-C8-C9 63°; C11-C12-C13-C14 169°,0.073
3,C1-N2-C4-C5 -81°; C5-C6-C7-C8 77°; C6-C7-C8-C9 64°; C11-C12-C13-C14 -169°,0.123

**C1CCC[C@@H]2[C@@H](CC1)COCC[C@@H]1CCC[C@H]12**

conformer,shape,relative energy (eV)
1,differs in other angles,0.000
2,differs in other angles,0.011
3,differs in other angles,0.058
4,differs in other angles,0.088

**C1CCC[C@@H]2[C@@H](CC1)COCC[C@H]1CCC[C@H]12**

conformer,shape,relative energy (eV)
1,differs in other angles,0.000
2,differs in other angles,0.010
3,differs in other angles,0.139
4,differs in other angles,0.220